**Calculated enthalpies of isomers of C9H17N (isolated molecules, 298.15 K, from a machine-learned potential, ±0.009 eV)**

isomer: relative enthalpy (eV)
CC(C)C/N=C/CC1CC1: 0.000
CC(C)C/N=C\CC1CC1: 0.142